# Vibrations of N#CCc1ccnc(C(=O)O)n1, C7H5N3O2, computed (gas phase, harmonic)

Vibrational wavenumbers, cm⁻¹: 33, 70, 111, 148, 185, 193, 321, 345, 385, 416, 449, 526, 551, 640, 684, 707, 723, 769, 838, 860, 888, 960, 982, 1014, 1016, 1136, 1180, 1220, 1234, 1276, 1307, 1330, 1381, 1454, 1460, 1483, 1605, 1633, 1857, 2305, 3073, 3117, 3196, 3221, 3657
Zero-point energy: 74.2 kcal/mol
Entropy at 298.15 K (vibrations below 60 cm^-1 counted as 60): 418.6 J/(mol K)
Rotational constants (GHz): 2.610, 0.510, 0.428